**Bonds broken and formed, calculated (gas phase, 298.15 K, bond dissociation enthalpies in kcal/mol, ±0.5 kcal/mol)**

NC(=O)C1CCC(=O)O1 + Cl (hydrogen chloride) → NC(=O)C1CC(Cl)C(=O)O1 + [H][H] (hydrogen); broken C-H in NC(=O)C1CCC(=O)O1 95.0, Cl-H in Cl (hydrogen chloride) 103.0; formed C-Cl in NC(=O)C1CC(Cl)C(=O)O1 74.8, H-H in [H][H] (hydrogen) 104.1; ΔH 198.0 - 178.9 = 19.1 kcal/mol